Distorted molecules, calculated positions (Å), relaxed positions (Å), forces (kJ/mol/Å, ±0.9) and work on the way back, half of force times distance (kJ/mol). Atoms in the order of the SMILES, hydrogens last

**O=C(O)CCC(=O)/C=C(/O)B(O)O**

O1: at (-0.316, 4.671, -0.072); relaxed (-0.314, 4.664, -0.072); force (-239.7, 245.0, 5.4); work (-1.1)
C2: at (0.468, 3.811, -0.112); relaxed (0.507, 3.785, -0.088); force (156.8, -301.8, 100.7); work (8.2)
O3: at (1.628, 3.911, -0.761); relaxed (1.679, 3.902, -0.752); force (80.2, 70.2, -87.1); work (1.3)
C4: at (0.331, 2.437, 0.576); relaxed (0.371, 2.441, 0.565); force (264.4, 47.7, -119.6); work (6.0)
C5: at (0.033, 1.398, -0.487); relaxed (0.037, 1.384, -0.478); force (18.4, -99.3, 59.2); work (1.0)
C6: at (-0.072, -0.028, 0.121); relaxed (-0.070, -0.003, 0.117); force (-20.0, 161.0, -88.5); work (2.2)
O7: at (0.166, -0.178, 1.302); relaxed (0.151, -0.165, 1.315); force (20.6, -24.4, 93.3); work (0.3)
C8: at (-0.461, -1.020, -0.832); relaxed (-0.431, -1.046, -0.833); force (-29.2, -197.2, -97.3); work (2.2)
C9: at (-0.588, -2.378, -0.613); relaxed (-0.559, -2.371, -0.581); force (42.7, 130.5, 91.3); work (2.5)
O10: at (-0.906, -3.166, -1.641); relaxed (-0.897, -3.144, -1.637); force (-2.5, 223.8, -120.8); work (2.2)
B11: at (-0.381, -3.170, 0.767); relaxed (-0.366, -3.182, 0.777); force (6.1, 50.4, 42.3); work (0.0)
O12: at (-0.078, -2.673, 1.978); relaxed (-0.045, -2.672, 1.967); force (1.5, 26.7, -44.5); work (0.3)
O13: at (-0.571, -4.498, 0.603); relaxed (-0.572, -4.524, 0.597); force (-20.0, -42.3, -72.3); work (0.8)
H14: at (1.636, 4.799, -1.182); relaxed (1.671, 4.775, -1.163); force (-0.4, -73.0, 34.4); work (1.2)
H15: at (-0.413, 2.507, 1.299); relaxed (-0.415, 2.503, 1.311); force (-127.3, 2.4, 107.6); work (0.8)
H16: at (1.310, 2.185, 1.083); relaxed (1.304, 2.182, 1.062); force (-106.2, 30.7, -52.5); work (0.8)
H17: at (-0.894, 1.632, -0.987); relaxed (-0.907, 1.614, -0.978); force (-36.7, -2.6, -24.0); work (0.2)
H18: at (0.808, 1.339, -1.255); relaxed (0.799, 1.354, -1.261); force (0.4, 20.0, 6.9); work (0.1)
H19: at (-0.614, -0.706, -1.869); relaxed (-0.605, -0.721, -1.852); force (1.8, 9.6, 38.6); work (0.3)
H20: at (-0.935, -4.033, -1.330); relaxed (-0.948, -4.057, -1.328); force (-11.9, -234.2, 75.8); work (3.0)
H21: at (0.059, -1.695, 1.917); relaxed (0.064, -1.696, 1.904); force (-6.9, -20.9, 2.7); work (0.0)
H22: at (-0.467, -5.011, 1.393); relaxed (-0.455, -5.025, 1.405); force (7.9, -22.3, 48.1); work (0.5)

Sum of the work: 32.6 kJ/mol. Energy above the relaxed shape: 32.1 kJ/mol

**CC#C[C@@H]1CC[C@H]1CO**

C1: at (0.028, 1.448, 3.512); relaxed (0.028, 1.448, 3.512); force (-0.4, -1.5, 2.1); work (0.0)
C2: at (-0.222, 0.981, 2.152); relaxed (-0.222, 0.981, 2.152); force (0.2, 1.6, 0.9); work (0.0)
C3: at (-0.441, 0.596, 1.028); relaxed (-0.441, 0.596, 1.028); force (0.6, 0.6, -1.7); work (0.0)
C4: at (-0.666, 0.109, -0.322); relaxed (-0.666, 0.109, -0.322); force (-0.1, -2.4, 0.8); work (0.0)
C5: at (-1.614, -1.092, -0.571); relaxed (-1.614, -1.092, -0.571); force (-1.8, 2.5, -3.0); work (0.0)
C6: at (-0.660, -1.542, -1.699); relaxed (-0.660, -1.542, -1.699); force (-0.5, -2.4, 2.7); work (0.0)
C7: at (0.452, -0.712, -1.025); relaxed (0.452, -0.712, -1.025); force (1.6, -4.5, -5.9); work (0.0)
C8: at (1.436, 0.051, -1.872); relaxed (1.436, 0.051, -1.872); force (-18.6, 11.9, 19.1); work (0.0)
O9: at (2.302, 0.855, -1.086); relaxed (2.302, 0.855, -1.086); force (-247.6, 228.4, 336.1); work (0.0)
H10: at (-0.346, 0.729, 4.240); relaxed (-0.346, 0.729, 4.240); force (0.4, 1.2, -1.2); work (0.0)
H11: at (1.095, 1.579, 3.685); relaxed (1.095, 1.579, 3.685); force (0.3, 0.2, -0.3); work (0.0)
H12: at (-0.466, 2.401, 3.691); relaxed (-0.466, 2.401, 3.691); force (0.4, -0.2, -0.1); work (0.0)
H13: at (-0.956, 0.935, -0.976); relaxed (-0.956, 0.935, -0.976); force (-0.4, 1.3, -1.6); work (0.0)
H14: at (-2.647, -0.866, -0.821); relaxed (-2.647, -0.866, -0.821); force (2.0, -0.9, 0.7); work (0.0)
H15: at (-1.582, -1.779, 0.272); relaxed (-1.582, -1.779, 0.272); force (0.0, -0.6, 1.3); work (0.0)
H16: at (-0.946, -1.106, -2.656); relaxed (-0.946, -1.106, -2.656); force (-0.4, 0.5, -1.2); work (0.0)
H17: at (-0.487, -2.608, -1.827); relaxed (-0.487, -2.608, -1.827); force (-0.5, 0.8, -0.3); work (0.0)
H18: at (0.979, -1.310, -0.280); relaxed (0.979, -1.310, -0.280); force (0.1, 1.6, -0.7); work (0.0)
H19: at (0.891, 0.665, -2.598); relaxed (0.891, 0.665, -2.598); force (-2.4, 0.1, -2.3); work (0.0)
H20: at (2.077, -0.632, -2.429); relaxed (2.077, -0.632, -2.429); force (7.0, -1.1, 0.7); work (0.0)
H21: at (1.664, 1.390, -0.287); relaxed (1.770, 1.301, -0.420); force (260.0, -237.3, -346.3); work (47.4)

Sum of the work: 47.4 kJ/mol. Energy above the relaxed shape: 59.6 kJ/mol